## Reaction energies, calculated (isolated molecules, 298.15 K, from a machine-learned potential, ±0.03 eV)

| reaction | type | heat of reaction (eV) |
| --- | --- | --- |
| COC1CC(S)C(=O)O1 + chlorine, ClCl = COC1(Cl)CC(S)C(=O)O1 + hydrogen chloride, Cl | chlorination of a saturated carbon | -1.337 |
| COC1CC(S)C(=O)O1 + chlorine, ClCl = O=C1OC(OCCl)CC1S + hydrogen chloride, Cl | chlorination of a saturated carbon | -1.282 |
| COC1CC(S)OC1=O + chlorine, ClCl = COC1C(=O)OC(S)C1Cl + hydrogen chloride, Cl | chlorination of a saturated carbon | -1.134 |
| COC1CC(S)OC1=O + chlorine, ClCl = O=C1OC(S)CC1OCCl + hydrogen chloride, Cl | chlorination of a saturated carbon | -1.390 |
| COC1CC(SC)C(=O)O1 + chlorine, ClCl = COC1(Cl)CC(SC)C(=O)O1 + hydrogen chloride, Cl | chlorination of a saturated carbon | -1.352 |
| COC1CC(SC)C(=O)O1 + hydrogen peroxide, OO = COC1CC(S(C)=O)C(=O)O1 + water, O | oxidation of the sulfur atom with hydrogen peroxide | -2.261 |
| COC1CC(SC)C(=O)O1 + chlorine, ClCl = COC1OC(=O)C(SC)C1Cl + hydrogen chloride, Cl | chlorination of a saturated carbon | -1.156 |
| COC1CC(SC)OC1=O + hydrogen peroxide, OO = COC1CC(S(C)=O)OC1=O + water, O | oxidation of the sulfur atom with hydrogen peroxide | -2.215 |
| COC1CC(SC)OC1=O + chlorine, ClCl = COC1CC(SCCl)OC1=O + hydrogen chloride, Cl | chlorination of a saturated carbon | -1.145 |
| COC1CC(SC)OC1=O + chlorine, ClCl = COC1(Cl)CC(SC)OC1=O + hydrogen chloride, Cl | chlorination of a saturated carbon | -1.344 |
| COC1CC(c2ccccc2)C(=O)O1 + chlorine, ClCl = COC1CC(Cl)(c2ccccc2)C(=O)O1 + hydrogen chloride, Cl | chlorination of a saturated carbon | -1.108 |
| COC1CC(c2ccccc2)C(=O)O1 + chlorine, ClCl = COC1CC(c2ccc(Cl)cc2)C(=O)O1 + hydrogen chloride, Cl | chlorination of the aromatic ring | -1.266 |
| COC1CC(c2ccccc2)C(=O)O1 + nitric acid, O[N+](=O)[O-] = COC1CC(c2ccccc2[N+](=O)[O-])C(=O)O1 + water, O | nitration of the aromatic ring with nitric acid | -1.214 |
| COC1CC(c2ccccc2)C(=O)O1 + nitric acid, O[N+](=O)[O-] = COC1CC(c2cccc([N+](=O)[O-])c2)C(=O)O1 + water, O | nitration of the aromatic ring with nitric acid | -1.296 |
| COC1CC(c2ccccc2)OC1=O + nitric acid, O[N+](=O)[O-] = COC1CC(c2ccccc2[N+](=O)[O-])OC1=O + water, O | nitration of the aromatic ring with nitric acid | -1.210 |
| COC1CC(c2ccccc2)OC1=O + chlorine, ClCl = COC1C(=O)OC(c2ccccc2)C1Cl + hydrogen chloride, Cl | chlorination of a saturated carbon | -1.211 |
| COC1CC(c2ccccc2)OC1=O + chlorine, ClCl = COC1CC(c2cccc(Cl)c2)OC1=O + hydrogen chloride, Cl | chlorination of the aromatic ring | -1.265 |
| COC1CC(c2ccccc2)OC1=O + nitric acid, O[N+](=O)[O-] = COC1CC(c2cccc([N+](=O)[O-])c2)OC1=O + water, O | nitration of the aromatic ring with nitric acid | -1.302 |
| COC1CCC(=O)O1 + chlorine, ClCl = COC1CC(Cl)C(=O)O1 + hydrogen chloride, Cl | chlorination of a saturated carbon | -1.082 |
| COC1CCC(=O)O1 + chlorine, ClCl = O=C1CCC(OCCl)O1 + hydrogen chloride, Cl | chlorination of a saturated carbon | -1.347 |
| CS(=O)(=O)C1CC(C#N)C(=O)O1 + water, O = CS(=O)(=O)C1CC(C(N)=O)C(=O)O1 | addition of water to the C≡N bond | -1.090 |
| CS(=O)(=O)C1CC(C#N)C(=O)O1 + chlorine, ClCl = N#CC1CC(S(=O)(=O)CCl)OC1=O + hydrogen chloride, Cl | chlorination of a saturated carbon | -0.840 |
| CS(=O)(=O)C1CC(C#N)C(=O)O1 + methane, C = hydrogen cyanide, C#N + CC1CC(S(C)(=O)=O)OC1=O | exchange of groups with methane | 0.092 |
| CS(=O)(=O)C1CC(C#N)C(=O)O1 + chlorine, ClCl = CS(=O)(=O)C1CC(Cl)(C#N)C(=O)O1 + hydrogen chloride, Cl | chlorination of a saturated carbon | -0.839 |
| CS(=O)(=O)C1CC(C(=O)O)OC1=O + methane, C = CC1CC(S(C)(=O)=O)C(=O)O1 + formic acid, O=CO | exchange of groups with methane | 0.099 |
| CS(=O)(=O)C1CC(C(=O)O)OC1=O + chlorine, ClCl = CS(=O)(=O)C1(Cl)CC(C(=O)O)OC1=O + hydrogen chloride, Cl | chlorination of a saturated carbon | -1.010 |
| CS(=O)(=O)C1CC(C(=O)O)OC1=O + chlorine, ClCl = O=C(O)C1CC(S(=O)(=O)CCl)C(=O)O1 + hydrogen chloride, Cl | chlorination of a saturated carbon | -0.894 |
| CS(=O)(=O)C1CC(C(=O)O)OC1=O + methanol, CO = COC(=O)C1CC(S(C)(=O)=O)C(=O)O1 + water, O | esterification with methanol | -0.253 |
| CS(=O)(=O)C1CC(C2CC2)C(=O)O1 + hydrogen, [H][H] = CC(C)C1CC(S(C)(=O)=O)OC1=O | opening of the three-membered ring with hydrogen | -1.654 |
| CS(=O)(=O)C1CC(C2CC2)C(=O)O1 + chlorine, ClCl = CS(=O)(=O)C1CC(C2(Cl)CC2)C(=O)O1 + hydrogen chloride, Cl | chlorination of a saturated carbon | -1.254 |
| CS(=O)(=O)C1CC(C2CC2)C(=O)O1 + chlorine, ClCl = CS(=O)(=O)C1CC(Cl)(C2CC2)C(=O)O1 + hydrogen chloride, Cl | chlorination of a saturated carbon | -1.146 |
| CS(=O)(=O)C1CC(C2CC2)C(=O)O1 + hydrogen, [H][H] = CCCC1CC(S(C)(=O)=O)OC1=O | opening of the three-membered ring with hydrogen | -1.599 |
| CS(=O)(=O)C1CC(C2CC2)OC1=O + hydrogen, [H][H] = CCCC1CC(S(C)(=O)=O)C(=O)O1 | opening of the three-membered ring with hydrogen | -1.572 |
| CS(=O)(=O)C1CC(C2CC2)OC1=O + hydrogen, [H][H] = CC(C)C1CC(S(C)(=O)=O)C(=O)O1 | opening of the three-membered ring with hydrogen | -1.646 |
| CS(=O)(=O)C1CC(C2CC2)OC1=O + chlorine, ClCl = CS(=O)(=O)C1CC(Cl)(C2CC2)OC1=O + hydrogen chloride, Cl | chlorination of a saturated carbon | -1.346 |
| CS(=O)(=O)C1CC(C2CC2)OC1=O + chlorine, ClCl = CS(=O)(=O)C1(Cl)CC(C2CC2)OC1=O + hydrogen chloride, Cl | chlorination of a saturated carbon | -1.065 |
| CS(=O)(=O)C1CC(C=O)C(=O)O1 + chlorine, ClCl = CS(=O)(=O)C1OC(=O)C(C=O)C1Cl + hydrogen chloride, Cl | chlorination of a saturated carbon | -1.063 |
| CS(=O)(=O)C1CC(C=O)C(=O)O1 + methane, C = formaldehyde, C=O + CC1CC(S(C)(=O)=O)OC1=O | exchange of groups with methane | 0.357 |
| CS(=O)(=O)C1CC(C=O)C(=O)O1 + chlorine, ClCl = O=CC1CC(S(=O)(=O)CCl)OC1=O + hydrogen chloride, Cl | chlorination of a saturated carbon | -0.962 |
| CS(=O)(=O)C1CC(C=O)C(=O)O1 + hydrogen cyanide, C#N = CS(=O)(=O)C1CC(C(O)C#N)C(=O)O1 | addition of hydrogen cyanide to the carbonyl group | -0.641 |